Vibrations (calculated, isolated molecules, harmonic):

**O=C(CS[C@]1(F)CN1)OC[C@H](O)c1cccnc1, C11H13FN2O3S**

Vibrational wavenumbers, cm⁻¹: 29, 35, 49, 61, 80, 110, 118, 142, 175, 191, 204, 256, 276, 314, 350, 364, 398, 416, 418, 433, 481, 500, 567, 584, 596, 626, 632, 713, 729, 736, 774, 804, 828, 843, 895, 921, 934, 943, 953, 965, 986, 987, 1014, 1028, 1042, 1056, 1076, 1086, 1128, 1129, 1157, 1177, 1203, 1239, 1252, 1263, 1269, 1278, 1289, 1314, 1327, 1356, 1358, 1377, 1414, 1455, 1456, 1465, 1502, 1507, 1512, 1620, 1638, 1791, 3036, 3089, 3092, 3142, 3150, 3162, 3176, 3190, 3194, 3209, 3246, 3507, 3651
Zero-point energy: 628.3 kJ/mol
Entropy at 298.15 K (vibrations below 60 cm^-1 counted as 60): 548.9 J/(mol K)
Rotational constants (GHz): 0.510, 0.328, 0.297

**O=C(CS[C@]1(F)CN1)OC[C@@H](O)c1cccnc1, C11H13FN2O3S**

Vibrational wavenumbers, cm⁻¹: 31, 37, 42, 55, 83, 95, 117, 126, 136, 218, 228, 261, 276, 304, 322, 358, 374, 408, 420, 434, 502, 511, 536, 570, 604, 620, 629, 680, 728, 734, 798, 815, 845, 856, 894, 903, 925, 941, 951, 959, 978, 991, 1010, 1043, 1044, 1059, 1081, 1105, 1118, 1132, 1144, 1170, 1211, 1233, 1245, 1264, 1273, 1282, 1301, 1306, 1336, 1351, 1354, 1374, 1414, 1454, 1460, 1476, 1480, 1501, 1517, 1623, 1642, 1784, 3053, 3079, 3088, 3146, 3147, 3152, 3160, 3176, 3200, 3217, 3251, 3508, 3667
Zero-point energy: 627.6 kJ/mol
Entropy at 298.15 K (vibrations below 60 cm^-1 counted as 60): 554.6 J/(mol K)
Rotational constants (GHz): 0.911, 0.187, 0.174